Computed forces (kJ/mol/nm, ±9) and positions (nm), distorted molecules. Atoms in the order of the SMILES, hydrogens last

C/N=C(\Cc1cccs1)c1ccc(F)cc1

Energy above the relaxed shape: 277.4 kJ/mol

28
forces, positions
C 16 61 41 0.3143 0.0510 0.0165
N -163 -92 -55 0.1895 0.1051 -0.0348
C 360 608 -92 0.0929 0.0255 -0.0602
C -125 7 -31 0.0990 -0.1247 -0.0411
C -1 -3 -31 0.0472 -0.1652 0.0942
C -3 61 19 0.0269 -0.0869 0.2043
C -6 -5 15 -0.0221 -0.1600 0.3161
C 16 17 -25 -0.0384 -0.2925 0.2888
S -6 -15 2 0.0058 -0.3289 0.1272
C -1476 -5876 1625 -0.0345 0.0836 -0.1098
C -348 -1490 453 -0.1529 0.0097 -0.1105
C -98 -120 12 -0.2720 0.0658 -0.1554
C -1431 416 -454 -0.2705 0.1964 -0.2001
F -264 -108 -23 -0.3848 0.2513 -0.2442
C -7019 2000 -2230 -0.1549 0.2729 -0.2012
C 13177 6678 654 -0.0648 0.1987 -0.1559
H -17 -19 -14 0.3735 0.1328 0.0568
H -4 -3 -24 0.3719 0.0048 -0.0639
H 0 -7 6 0.2994 -0.0231 0.0954
H -9 41 -8 0.2020 -0.1584 -0.0531
H 6 1 8 0.0408 -0.1736 -0.1193
H 1 -26 -1 0.0453 0.0197 0.2047
H -1 0 0 -0.0445 -0.1159 0.4120
H -5 -19 11 -0.0739 -0.3703 0.3541
H -189 -144 15 -0.1543 -0.0918 -0.0736
H 32 23 1 -0.3644 0.0100 -0.1557
H 503 -92 143 -0.1586 0.3746 -0.2374
H -2947 -1893 -14 0.0545 0.2727 -0.1543

C[C@@H](CF)OC(=O)C[N+](=O)[O-]

Energy above the relaxed shape: 29.3 kJ/mol

19
forces, positions
C 14 -23 5 -0.0914 -0.0729 0.1712
C 4 -24 -26 0.0457 -0.0444 0.1139
C -23 -18 19 0.1305 -0.1683 0.1054
F 8 6 -2 0.2589 -0.1355 0.0666
O 34 -306 479 0.0320 0.0032 -0.0220
C 403 -670 559 0.0074 0.1331 -0.0366
O -85 19 -274 0.0026 0.2145 0.0515
C -2752 4232 -147 -0.0039 0.1586 -0.1821
N 241 -1007 106 -0.0950 0.0678 -0.2517
O 50 214 -50 -0.2048 0.0481 -0.2019
O -154 -24 -321 -0.0514 0.0145 -0.3521
H -9 -5 -1 -0.1420 -0.1492 0.1122
H -1 2 2 -0.0826 -0.1077 0.2740
H -9 14 5 -0.1516 0.0175 0.1705
H -4 -3 1 0.0975 0.0322 0.1712
H 6 -2 -10 0.1355 -0.2160 0.2033
H 2 6 5 0.0896 -0.2380 0.0323
H 1158 -2063 157 -0.0587 0.2642 -0.1910
H 1117 -351 -503 0.0871 0.1688 -0.2336

N#CCCO/C=C/c1ccc(N)cc1

Energy above the relaxed shape: 397.4 kJ/mol

26
forces, positions
N 8 34 4 0.2468 -0.5570 0.2064
C -9 -50 -3 0.2604 -0.4433 0.2222
C 24 13 -5 0.2745 -0.2990 0.2394
C -5 -1 6 0.1774 -0.2242 0.1497
O -9 -12 12 0.1990 -0.0871 0.1743
C 47 9 -8 0.1184 -0.0008 0.1066
C -25 52 -14 0.0231 -0.0318 0.0180
C 421 1369 1535 -0.0611 0.0677 -0.0494
C 797 -2245 -161 -0.0825 0.1966 0.0007
C 1338 4503 5011 -0.1614 0.2881 -0.0671
C 2871 -14372 -4541 -0.2287 0.2924 -0.1727
N -4152 6586 -2611 -0.3081 0.3439 -0.2523
C 563 1669 1923 -0.2041 0.1250 -0.2376
C -1464 969 -1737 -0.1246 0.0341 -0.1691
H -2 -2 -1 0.2558 -0.2733 0.3436
H -10 0 2 0.3768 -0.2700 0.2156
H 0 3 4 0.1960 -0.2478 0.0446
H -8 0 -2 0.0742 -0.2515 0.1735
H 3 -20 -22 0.1421 0.1012 0.1336
H -8 -29 -7 0.0059 -0.1350 -0.0095
H -89 60 -76 -0.0390 0.2256 0.0953
H 688 529 1476 -0.1773 0.3867 -0.0253
H -1314 1434 -906 -0.2869 0.4406 -0.2346
H 479 -580 294 -0.3193 0.3265 -0.3508
H -140 152 -123 -0.2522 0.0958 -0.3300
H -5 -75 -50 -0.1110 -0.0652 -0.2102